Reaction energies, calculated (gas phase, 298.15 K, ±2 kJ/mol):

| reaction | heat of reaction (kJ/mol) | Gibbs energy of reaction (kJ/mol) |
| --- | --- | --- |
| O=COCB(O)O + ClCl = O=COC(Cl)B(O)O + Cl | -120.7 | -117.7 |
| O=COCB(O)O + O = O=CO + OCB(O)O | 15.5 | 7.8 |
| O=COCB(O)O + OO = O=C(O)OCB(O)O + O | -341.1 | -338.2 |
| O=COCBr + OO = O=C(O)OCBr + O | -347.4 | -340.8 |
| O=COCBr + ClCl = O=COC(Cl)Br + Cl | -109.1 | -105.9 |
| O=COCBr + O = O=CO + OCBr | -6.9 | -11.1 |
| O=COCBr + Cl = O=COCCl + Br | 4.5 | 4.3 |
| O=COCC(=O)O + C = CCOC=O + O=CO | 21.6 | 12.5 |
| O=COCC(=O)O + C = CC(=O)O + COC=O | 2.5 | -8.9 |
| O=COCC(=O)O + OO = O=C(O)COC(=O)O + O | -339.5 | -333.7 |
| O=COCC(=O)O + CN = CNC(=O)COC=O + O | -35.0 | -34.2 |